Bond strengths of C#CC(C=C)OCC=C (computed, isolated molecules, 298.15 K, ±0.5 kcal/mol)

bond: radicals formed; bond dissociation enthalpy (kcal/mol)
C-H: [C]#CC(C=C)OCC=C + [H]; 133.2
C-H: [CH]=CC(C#C)OCC=C + [H]; 111.9
C-H: [CH]=CCOC(C#C)C=C + [H]; 111.1
C-H: C#CC([C]=C)OCC=C + [H]; 110.6
C-H: C#CC(C=C)OC[C]=C + [H]; 109.5
C-C: [C]#C + C=C[CH]OCC=C; 103.5
C-C: C#CC(C=C)O[CH2] + [CH]=C; 98.0
C-C: C#C[CH]OCC=C + [CH]=C; 85.9
C-H: C#CC(C=C)O[CH]C=C + [H]; 81.3
C-H: C#C[C](C=C)OCC=C + [H]; 73.8
C-O: C#CC([O])C=C + [CH2]C=C; 72.3
C-O: C#C[CH]C=C + C=CC[O]; 62.7